## Tautomers, calculated (gas phase, 298.15 K, machine-learned potential, ±0.02 eV)

tautomer A: tautomer B, ΔH (A to B) (eV), ΔG (A to B) (eV)
- CP(C)NC(=O)Nc1ccccc1: CP(C)N=C(O)Nc1ccccc1, 0.598, 0.610
- CP(C)NC(=O)Nc1ccccc1: CP(C)NC(O)=Nc1ccccc1, 0.618, 0.620